Reaction enthalpies from bond strengths (calculated, isolated molecules, 298.15 K, bond dissociation enthalpies in kJ/mol, ±2 kJ/mol)

CCc1csc(C=O)n1 + O -> CCc1csc(O)n1 + C=O; broken C-C in CCc1csc(C=O)n1 407.4, O-H in O 496.4; formed C-O in CCc1csc(O)n1 472.4, C-H in C=O 368.5; ΔH 903.8 - 840.9 = 62.9 kJ/mol

CSCC(=O)c1cccc(Cc2ccccc2)c1 + N -> CSCC(=O)c1cccc(CN)c1 + c1ccccc1; broken C-C in CSCC(=O)c1cccc(Cc2ccccc2)c1 382.5, N-H in N 448.6; formed C-N in CSCC(=O)c1cccc(CN)c1 308.8, C-H in c1ccccc1 471.0; ΔH 831.1 - 779.8 = 51.3 kJ/mol